**Calculated bond lengths and angles (gas phase, atoms numbered as in the SMILES, hydrogens last)**

CNC[C@](C)(CO)c1cc2cc([C@@H](CN)P(C)C)ccc2nn1

| bond | length (Å) |
| --- | --- |
| C1-N2 | 1.457 |
| N2-C3 | 1.458 |
| C3-C4 | 1.538 |
| C4-C5 | 1.528 |
| C4-C6 | 1.541 |
| C6-O7 | 1.408 |
| C4-C8 | 1.518 |
| C8:C9 | 1.378 |
| C9:C10 | 1.402 |
| C10:C11 | 1.417 |
| C11:C12 | 1.375 |
| C12-C13 | 1.500 |
| C13-C14 | 1.537 |
| C14-N15 | 1.456 |
| C13-P16 | 1.874 |
| P16-C17 | 1.834 |
| P16-C18 | 1.837 |
| C12:C19 | 1.428 |
| C19:C20 | 1.367 |
| C20:C21 | 1.417 |
| C21:N22 | 1.358 |
| N22:N23 | 1.301 |
| N23:C8 | 1.366 |
| C21:C10 | 1.411 |

| angle | value (degrees) |
| --- | --- |
| C1-N2-C3 | 111.6 |
| N2-C3-C4 | 112.2 |
| C3-C4-C5 | 109.7 |
| C3-C4-C6 | 108.9 |
| C3-C4-C8 | 109.3 |
| C5-C4-C6 | 107.2 |
| C5-C4-C8 | 110.8 |
| C6-C4-C8 | 110.8 |
| C4-C6-O7 | 115.3 |
| C4-C8-C9 | 123.2 |
| C4-C8-N23 | 115.5 |
| C9-C8-N23 | 121.2 |
| C8-C9-C10 | 118.7 |
| C9-C10-C11 | 124.4 |

C#CC[C@H](C)CCN

| bond | length (Å) |
| --- | --- |
| C1#C2 | 1.206 |
| C2-C3 | 1.462 |
| C3-C4 | 1.535 |
| C4-C5 | 1.522 |
| C4-C6 | 1.526 |
| C6-C7 | 1.521 |
| C7-N8 | 1.463 |

| angle | value (degrees) |
| --- | --- |
| C1-C2-C3 | 178.4 |
| C2-C3-C4 | 113.2 |
| C3-C4-C5 | 109.6 |
| C3-C4-C6 | 110.3 |
| C5-C4-C6 | 112.0 |
| C4-C6-C7 | 114.7 |
| C6-C7-N8 | 110.6 |

CNc1ccc(P(C)C)nn1

| bond | length (Å) |
| --- | --- |
| C1-N2 | 1.444 |
| N2-C3 | 1.365 |
| C3:C4 | 1.404 |
| C4:C5 | 1.374 |
| C5:C6 | 1.400 |
| C6-P7 | 1.838 |
| P7-C8 | 1.836 |
| P7-C9 | 1.836 |
| C6:N10 | 1.336 |
| N10:N11 | 1.323 |
| N11:C3 | 1.343 |

| angle | value (degrees) |
| --- | --- |
| C1-N2-C3 | 121.7 |
| N2-C3-C4 | 122.7 |
| N2-C3-N11 | 114.9 |
| C4-C3-N11 | 122.4 |
| C3-C4-C5 | 116.7 |
| C4-C5-C6 | 118.8 |
| C5-C6-P7 | 120.7 |
| C5-C6-N10 | 121.3 |
| P7-C6-N10 | 118.1 |
| C6-P7-C8 | 99.2 |
| C6-P7-C9 | 99.0 |
| C8-P7-C9 | 98.9 |
| C6-N10-N11 | 120.9 |
| N10-N11-C3 | 119.9 |

CC(=O)NCC(=O)SCC(F)(F)F

| bond | length (Å) |
| --- | --- |
| C1-C2 | 1.507 |
| C2=O3 | 1.219 |
| C2-N4 | 1.358 |
| N4-C5 | 1.434 |
| C5-C6 | 1.509 |
| C6=O7 | 1.205 |
| C6-S8 | 1.777 |
| S8-C9 | 1.795 |
| C9-C10 | 1.509 |
| C10-F11 | 1.336 |
| C10-F12 | 1.332 |
| C10-F13 | 1.337 |

| angle | value (degrees) |
| --- | --- |
| C1-C2-O3 | 122.7 |
| C1-C2-N4 | 115.8 |
| O3-C2-N4 | 121.4 |
| C2-N4-C5 | 120.3 |
| N4-C5-C6 | 109.3 |
| C5-C6-O7 | 123.4 |
| C5-C6-S8 | 112.5 |
| O7-C6-S8 | 124.0 |
| C6-S8-C9 | 98.8 |
| S8-C9-C10 | 112.7 |
| C9-C10-F11 | 111.8 |
| C9-C10-F12 | 112.2 |
| C9-C10-F13 | 109.8 |
| F11-C10-F12 | 107.6 |

OCCc1ccc(CCO)o1

| bond | length (Å) |
| --- | --- |
| O1-C2 | 1.414 |
| C2-C3 | 1.527 |
| C3-C4 | 1.484 |
| C4:C5 | 1.356 |
| C5:C6 | 1.436 |
| C6:C7 | 1.355 |
| C7-C8 | 1.485 |
| C8-C9 | 1.527 |
| C9-O10 | 1.414 |
| C7:O11 | 1.373 |
| O11:C4 | 1.371 |

| angle | value (degrees) |
| --- | --- |
| O1-C2-C3 | 111.9 |
| C2-C3-C4 | 111.6 |
| C3-C4-C5 | 133.8 |
| C3-C4-O11 | 116.5 |
| C5-C4-O11 | 109.5 |
| C4-C5-C6 | 106.7 |
| C5-C6-C7 | 106.7 |
| C6-C7-C8 | 133.9 |
| C6-C7-O11 | 109.5 |
| C8-C7-O11 | 116.5 |
| C7-C8-C9 | 112.9 |
| C8-C9-O10 | 112.7 |
| C7-O11-C4 | 107.6 |